Relaxed molecules, computed positions (bohr). Atoms in the order of the SMILES, hydrogens last

Positions:
C1 4.061 -5.670 0.762
C2 1.720 -6.303 0.087
O3 -0.263 -4.757 -0.414
C4 0.217 -2.112 -0.502
C5 0.285 -0.926 2.073
C6 -0.313 -2.130 4.193
C7 -0.297 -0.936 6.742
F8 0.316 1.600 6.607
C9 -1.876 -0.986 -2.150
C10 -1.476 1.781 -2.652
C11 0.195 2.557 -4.538
C12 0.648 5.111 -4.967
C13 -0.567 6.926 -3.507
C14 -2.241 6.173 -1.626
C15 -2.690 3.617 -1.205
H16 5.419 -7.163 1.041
H17 4.662 -3.747 1.068
H18 1.157 -8.254 -0.143
H19 2.033 -1.804 -1.448
H20 0.815 1.048 2.139
H21 -0.834 -4.111 4.145
H22 -2.151 -1.083 7.633
H23 1.086 -1.846 7.970
H24 -3.679 -1.302 -1.204
H25 -1.899 -2.037 -3.923
H26 1.137 1.151 -5.686
H27 1.941 5.680 -6.441
H28 -0.219 8.911 -3.838
H29 -3.196 7.572 -0.485
H30 -3.986 3.042 0.268

Bonds of each atom but hydrogen, with their lengths:
C1: C2 2.517, H16 2.037, H17 2.038
C2: C1 2.517, O3 2.564, H18 2.044
O3: C2 2.564, C4 2.690
C4: O3 2.690, C5 2.836, C9 2.892, H19 2.071
C5: C4 2.836, C6 2.510, H20 2.045
C6: C5 2.510, C7 2.815, H21 2.049
C7: C6 2.815, F8 2.613, H22 2.062, H23 2.061
F8: C7 2.613
C9: C4 2.892, C10 2.840, H24 2.060, H25 2.061
C10: C9 2.840, C11 2.637, C15 2.634
C11: C10 2.637, C12 2.629, H26 2.045
C12: C11 2.629, C13 2.627, H27 2.042
C13: C12 2.627, C14 2.628, H28 2.042
C14: C13 2.628, C15 2.629, H29 2.042
C15: C10 2.634, C14 2.629, H30 2.044

Double bonds: C1=C2, C5=C6
Aromatic bonds: C10:C11, C10:C15, C11:C12, C12:C13, C13:C14, C14:C15

SMILES: C=CO[C@H](/C=C/CF)Cc1ccccc1


Positions:
C1 -3.961 -3.219 2.007
C2 -1.257 -2.637 1.230
C3 -0.901 0.102 0.428
O4 -2.479 0.787 -1.548
N5 1.752 0.534 -0.323
C6 2.706 -0.122 -2.601
C7 5.519 0.153 -2.917
O8 1.367 -0.880 -4.339
O9 -1.382 1.606 2.517
C10 -1.626 4.234 1.988
H11 -4.489 -2.135 3.671
H12 -5.262 -2.740 0.488
H13 -4.172 -5.219 2.436
H14 -0.690 -3.804 -0.373
H15 0.049 -3.018 2.779
H16 -1.697 0.113 -3.073
H17 2.948 0.943 1.094
H18 5.881 1.343 -4.552
H19 6.314 -1.704 -3.304
H20 6.440 0.958 -1.266
H21 -1.606 5.172 3.810
H22 -0.057 4.914 0.838
H23 -3.390 4.620 1.010

Bonds of each atom but hydrogen, with their lengths:
C1: C2 2.873, H11 2.055, H12 2.057, H13 2.056
C2: C1 2.873, C3 2.876, H14 2.062, H15 2.062
C3: C2 2.876, O4 2.620, N5 2.791, O9 2.619
O4: C3 2.620, H16 1.842
N5: C3 2.791, C6 2.555, H17 1.899
C6: N5 2.555, C7 2.844, O8 2.321
C7: C6 2.844, H18 2.054, H19 2.057, H20 2.055
O8: C6 2.321
O9: C3 2.619, C10 2.692
C10: O9 2.692, H21 2.049, H22 2.061, H23 2.054

Double bond: C6=O8

SMILES: CC[C@](O)(NC(C)=O)OC


Positions:
N1 5.299 -5.446 -6.010
C2 4.087 -3.827 -5.185
C3 2.504 -1.818 -4.143
C4 -0.167 -2.777 -3.613
C5 -1.926 -0.710 -2.625
N6 -4.393 -1.813 -2.292
O7 -1.858 1.213 -4.515
C8 -1.024 0.308 -0.090
C9 0.305 2.572 0.063
C10 1.160 3.468 2.387
C11 0.693 2.085 4.560
C12 1.552 3.009 7.098
F13 3.020 1.307 8.259
F14 2.864 5.156 6.946
F15 -0.416 3.438 8.636
C16 -0.616 -0.196 4.428
C17 -1.465 -1.078 2.115
H18 2.446 -0.259 -5.483
H19 3.385 -1.131 -2.414
H20 -0.987 -3.521 -5.353
H21 -0.118 -4.302 -2.234
H22 -5.098 -2.369 -3.981
H23 -5.613 -0.576 -1.495
H24 -3.044 2.506 -4.048
H25 0.682 3.639 -1.636
H26 2.185 5.229 2.493
H27 -0.966 -1.269 6.132
H28 -2.493 -2.838 2.000

Bonds of each atom but hydrogen, with their lengths:
N1: C2 2.184
C2: N1 2.184, C3 2.762
C3: C2 2.762, C4 2.887, H18 2.057, H19 2.059
C4: C3 2.887, C5 2.888, H20 2.062, H21 2.057
C5: C4 2.888, N6 2.723, O7 2.697, C8 2.877
N6: C5 2.723, H22 1.913, H23 1.911
O7: C5 2.697, H24 1.816
C8: C5 2.877, C9 2.630, C17 2.641
C9: C8 2.630, C10 2.633, H25 2.041
C10: C9 2.633, C11 2.618, H26 2.040
C11: C10 2.618, C12 2.834, C16 2.633
C12: C11 2.834, F13 2.530, F14 2.521, F15 2.534
F13: C12 2.530
F14: C12 2.521
F15: C12 2.534
C16: C11 2.633, C17 2.617, H27 2.044
C17: C8 2.641, C16 2.617, H28 2.041

Triple bond: N1#C2
Aromatic bonds: C8:C9, C8:C17, C9:C10, C10:C11, C11:C16, C16:C17

SMILES: N#CCC[C@](N)(O)c1ccc(C(F)(F)F)cc1


Positions:
C1 5.130 -2.608 -3.386
C2 4.358 -1.462 -1.289
C3 1.639 -1.112 -0.523
C4 -0.109 -2.358 -2.317
N5 -1.456 -3.286 -3.765
N6 1.113 1.553 -0.238
C7 -1.124 2.345 0.846
C8 -2.819 0.909 2.054
C9 -5.024 2.102 3.282
F10 -4.985 1.711 5.833
F11 -7.219 1.047 2.448
H12 7.121 -2.777 -3.797
H13 3.807 -3.412 -4.721
H14 5.696 -0.663 0.036
H15 1.352 -1.996 1.322
H16 1.743 2.624 -1.677
H17 -1.412 4.369 0.724
H18 -2.682 -1.123 2.206
H19 -5.131 4.134 2.960

Bonds of each atom but hydrogen, with their lengths:
C1: C2 2.511, H12 2.040, H13 2.044
C2: C1 2.511, C3 2.846, H14 2.046
C3: C2 2.846, C4 2.798, N6 2.731, H15 2.066
C4: C3 2.798, N5 2.185
N5: C4 2.185
N6: C3 2.731, C7 2.609, H16 1.901
C7: N6 2.609, C8 2.529, H17 2.048
C8: C7 2.529, C9 2.792, H18 2.042
C9: C8 2.792, F10 2.581, F11 2.574, H19 2.060
F10: C9 2.581
F11: C9 2.574

Double bonds: C1=C2, C7=C8
Triple bond: C4#N5

SMILES: C=C[C@H](C#N)N/C=C/C(F)F